Calculated positions (Å), relaxed molecules. Atoms in the order of the SMILES, hydrogens last

Positions:
N1 -3.666 -0.835 -1.833
C2 -2.688 -0.980 -1.234
C3 -1.440 -1.118 -0.487
C4 -0.667 0.205 -0.469
C5 0.624 0.131 0.358
N6 1.545 -0.846 -0.230
Si7 1.484 1.833 0.298
C8 0.288 -0.179 1.759
N9 0.043 -0.432 2.862
H10 -1.677 -1.435 0.530
H11 -0.852 -1.904 -0.960
H12 -1.313 0.986 -0.066
H13 -0.398 0.481 -1.489
H14 1.193 -1.790 -0.120
H15 2.441 -0.822 0.240
H16 2.800 1.692 0.948
H17 0.646 2.811 1.012
H18 1.636 2.202 -1.118

Bonds of each atom but hydrogen, with their lengths:
N1: C2 1.156
C2: N1 1.156, C3 1.461
C3: C2 1.461, C4 1.532, H10 1.091, H11 1.090
C4: C3 1.532, C5 1.535, H12 1.091, H13 1.090
C5: C4 1.535, N6 1.466, Si7 1.908, C8 1.474
N6: C5 1.466, H14 1.013, H15 1.012
Si7: C5 1.908, H16 1.475, H17 1.473, H18 1.471
C8: C5 1.474, N9 1.158
N9: C8 1.158

Triple bonds: N1#C2, C8#N9

SMILES: N#CCC[C@@](N)([SiH3])C#N


Positions:
C1 -2.494 2.006 0.321
C2 -2.064 0.948 -0.366
C3 -0.706 0.850 -0.985
C4 0.115 -0.322 -0.456
C5 0.403 -0.181 1.032
O6 1.166 0.979 1.244
C7 1.391 1.197 2.617
O8 1.274 -0.328 -1.247
C9 2.289 -1.225 -0.831
O10 -0.565 -1.559 -0.529
C11 -0.979 -1.938 -1.829
H12 -1.859 2.868 0.474
H13 -3.487 2.035 0.744
H14 -2.723 0.096 -0.490
H15 -0.133 1.756 -0.795
H16 -0.782 0.735 -2.068
H17 -0.555 -0.122 1.559
H18 0.929 -1.073 1.390
H19 1.970 2.112 2.709
H20 0.447 1.308 3.158
H21 1.953 0.369 3.062
H22 3.002 -1.276 -1.649
H23 2.795 -0.854 0.061
H24 1.886 -2.220 -0.641
H25 -1.297 -2.973 -1.758
H26 -1.818 -1.332 -2.177
H27 -0.160 -1.856 -2.543

Bonds of each atom but hydrogen, with their lengths:
C1: C2 1.333, H12 1.082, H13 1.080
C2: C1 1.333, C3 1.496, H14 1.084
C3: C2 1.496, C4 1.526, H15 1.089, H16 1.092
C4: C3 1.526, C5 1.522, O8 1.403, O10 1.413
C5: C4 1.522, O6 1.405, H17 1.095, H18 1.096
O6: C5 1.405, C7 1.408
C7: O6 1.408, H19 1.087, H20 1.094, H21 1.095
O8: C4 1.403, C9 1.417
C9: O8 1.417, H22 1.086, H23 1.091, H24 1.090
O10: C4 1.413, C11 1.416
C11: O10 1.416, H25 1.085, H26 1.092, H27 1.090

Double bond: C1=C2

SMILES: C=CCC(COC)(OC)OC